Geometry and vibrations (calculated, isolated molecules, Å, at the energy minimum):

Cc1ccc2nc(C)[nH]c2c1, C9H10N2

21
C9H10N2
H -1.0198 -3.9187 0.3038
C 0.9620 0.3873 -0.3124
H 2.5028 -0.6489 -1.4036
C 0.5490 2.3007 0.5493
N 1.4794 1.6601 -0.1063
N -0.5622 1.5281 0.7896
H -2.0712 -0.9396 0.6082
C -0.3210 0.2845 0.2441
H 1.5894 4.1198 0.6883
H -2.3452 -3.1123 -0.5270
C 0.7684 -1.8748 -1.0292
C -0.5188 -1.9750 -0.4667
H 1.1781 -2.7409 -1.5322
H -0.1671 4.3127 0.5889
C -1.0797 -0.8793 0.1787
C 0.6375 3.7104 1.0099
H -1.3877 1.8212 1.2773
C -1.2691 -3.2763 -0.5418
H 0.5768 3.7717 2.0963
H -1.0197 -3.8190 -1.4520
C 1.5183 -0.7118 -0.9634

Harmonic vibrations (cm^-1): 35, 81, 104, 198, 228, 272, 337, 361, 424, 438, 444, 485, 597, 611, 673, 690, 771, 777, 826, 859, 860, 955, 965, 990, 1024, 1032, 1062, 1068, 1145, 1167, 1237, 1249, 1305, 1331, 1363, 1408, 1417, 1432, 1485, 1494, 1496, 1498, 1505, 1537, 1600, 1632, 1682, 3037, 3046, 3103, 3110, 3125, 3164, 3177, 3179, 3209, 3678
Zero-point energy: 108.6 kcal/mol
Entropy at 298.15 K (vibrations below 60 cm^-1 counted as 60): 406.2 J/(mol K)
Rotational constants (GHz): 3.375, 0.714, 0.594

CC(=O)[C@H]1CCCC[C@H]1C(N)=O, C9H15NO2

27
C9H15NO2
H 1.4429 1.9045 2.3269
H -2.6369 1.7461 0.8330
H -0.9438 0.5467 -2.2746
C 0.3419 -1.6295 0.0329
H -1.7345 2.2600 -0.5833
C -2.1626 0.1566 -0.5526
O -0.0527 -1.6650 1.1803
H -0.6552 0.6241 1.7545
H 0.8282 1.7034 -0.6634
C 0.8755 -2.8509 -0.6627
C 0.3168 -0.3544 -0.7924
H -1.2704 -1.1576 -2.0261
C 0.6296 0.8906 0.0461
C -0.5261 1.3419 0.9449
N 2.1937 1.4339 1.8609
H 0.4668 -2.9369 -1.6695
C -1.8284 1.4608 0.1591
O 2.7756 -0.1355 0.3534
H -2.3076 -0.6335 0.1871
H -3.0960 0.2574 -1.1080
C -1.0380 -0.2257 -1.5062
H 1.0974 -0.4556 -1.5464
H 0.6542 -3.7422 -0.0842
C 1.9516 0.6600 0.7701
H 3.0159 1.2116 2.3933
H -0.2934 2.3164 1.3821
H 1.9555 -2.7274 -0.7554

Harmonic vibrations (cm^-1): 23, 58, 97, 141, 151, 162, 227, 262, 302, 329, 344, 349, 401, 447, 482, 497, 543, 589, 624, 657, 734, 773, 808, 859, 877, 927, 934, 946, 985, 1029, 1046, 1065, 1084, 1113, 1120, 1134, 1165, 1195, 1239, 1264, 1271, 1312, 1320, 1342, 1368, 1377, 1387, 1393, 1396, 1400, 1427, 1475, 1485, 1488, 1492, 1496, 1507, 1628, 1750, 1766, 3004, 3015, 3023, 3027, 3040, 3042, 3069, 3078, 3079, 3090, 3104, 3115, 3163, 3604, 3741
Zero-point energy: 147.6 kcal/mol
Entropy at 298.15 K (vibrations below 60 cm^-1 counted as 60): 452.6 J/(mol K)
Rotational constants (GHz): 1.142, 0.957, 0.643

CC(=O)[C@H]1CCCC[C@@H]1C(N)=O, C9H15NO2

27
C9H15NO2
C -0.0146 -0.9882 -0.0331
C -0.6199 0.9538 -1.5228
H -0.4995 2.3482 0.7891
H 0.0455 2.9971 -1.4341
H -0.8121 2.5480 -2.9365
N -0.0775 -2.4215 -2.0063
H 0.8501 1.9961 -2.6296
C -0.0215 -0.6410 2.4650
H 1.6864 -1.1651 1.2511
H -1.0717 -0.9348 2.5535
H 0.4661 -0.9228 3.3988
H -1.6469 1.0263 0.9564
C 0.0676 0.5261 -0.2399
C -0.5805 1.2698 0.9375
C 0.6183 -1.3862 1.3007
H 1.1226 0.8121 -0.2985
C -0.1171 2.2134 -2.1729
H 0.5226 -2.4645 1.4377
C 0.0598 0.8664 2.2603
C 0.7094 -1.6888 -1.1705
H -1.0687 -1.2747 -0.0378
H -1.0484 -2.1701 -2.0718
H 1.1089 1.1758 2.2609
H -0.4292 1.3906 3.0822
O -1.5348 0.3104 -1.9972
O 1.9186 -1.6163 -1.2996
H 0.3666 -2.7601 -2.8427

Harmonic vibrations (cm^-1): 23, 60, 89, 125, 133, 144, 213, 254, 286, 308, 339, 360, 447, 481, 491, 508, 570, 592, 615, 643, 762, 801, 834, 860, 887, 907, 945, 958, 984, 1024, 1048, 1068, 1085, 1110, 1119, 1144, 1156, 1202, 1238, 1255, 1277, 1302, 1315, 1339, 1366, 1374, 1378, 1387, 1393, 1406, 1434, 1472, 1483, 1492, 1492, 1499, 1509, 1635, 1755, 1764, 3021, 3022, 3027, 3035, 3042, 3043, 3056, 3075, 3080, 3083, 3093, 3115, 3164, 3576, 3705
Zero-point energy: 147.6 kcal/mol
Entropy at 298.15 K (vibrations below 60 cm^-1 counted as 60): 456.7 J/(mol K)
Rotational constants (GHz): 1.070, 0.906, 0.595

CSCOCOCCCO, C6H14O3S

24
C6H14O3S
C -1.8043 1.9367 3.6931
H -2.4784 1.8507 4.5412
C 1.8131 -1.1115 -3.1616
H 1.1389 0.1303 -0.7881
C 0.6023 -1.3341 -2.2740
H -0.9542 2.3289 1.0471
H 1.6845 -1.5114 -0.4203
C -1.2459 1.2831 1.1075
C -0.1960 -0.8172 1.2487
O -0.3230 -1.1644 -0.0947
H -0.8597 1.4560 3.9328
H -1.6416 2.9892 3.4698
H 2.6772 -1.6425 -2.7636
H 1.5102 0.7439 -3.6626
H -1.0882 -1.1968 1.7463
H 1.6190 -1.5027 -4.1631
H -0.2487 -0.7682 -2.6613
O -0.0755 0.5704 1.4456
O 2.2072 0.2525 -3.2244
H -1.6438 0.9548 0.1469
H 0.7097 -1.2439 1.6832
C 0.8616 -0.9226 -0.8436
H 0.3235 -2.3892 -2.3036
S -2.5882 1.1077 2.2984

Harmonic vibrations (cm^-1): 26, 36, 36, 74, 113, 122, 149, 169, 204, 229, 280, 315, 329, 417, 484, 517, 630, 711, 758, 794, 894, 910, 936, 948, 980, 1000, 1034, 1071, 1084, 1109, 1124, 1161, 1198, 1216, 1267, 1294, 1316, 1335, 1337, 1356, 1362, 1389, 1421, 1430, 1445, 1474, 1480, 1493, 1494, 1518, 1519, 1537, 2994, 3028, 3038, 3042, 3048, 3059, 3075, 3091, 3101, 3108, 3128, 3138, 3154, 3844
Zero-point energy: 129.2 kcal/mol
Entropy at 298.15 K (vibrations below 60 cm^-1 counted as 60): 477.8 J/(mol K)
Rotational constants (GHz): 2.947, 0.364, 0.353

C[S@](=O)C[C@@H](CO)C1CC1, C7H14O2S

24
C7H14O2S
H -2.0775 -2.0934 0.2339
C -0.3667 2.6600 -0.7670
H -0.8077 0.2992 0.4222
O 1.2866 -2.7269 1.1947
H -0.6477 2.0211 -2.8828
H -1.5912 -3.2875 1.4640
C -1.3216 -2.3566 0.9725
S 0.2362 -2.6562 0.1340
H 1.1681 -1.2119 2.1239
H -0.3154 -1.1479 -1.5557
H 2.2045 0.3021 0.8229
H 0.1262 3.5756 -1.0544
H 1.3988 -1.1285 -1.1559
O 0.8925 -0.2978 2.3144
H 1.1041 1.5183 1.4724
H -0.9815 2.7322 0.1187
C -0.8270 1.7312 -1.8591
H -1.1818 -1.5639 1.7039
C 0.3947 -1.0748 -0.7271
C 0.2064 0.2497 0.0140
C 0.3477 1.3621 -0.9995
C 1.1790 0.4733 1.1720
H -1.7488 1.1908 -1.6938
H 1.3223 1.4300 -1.4683

Harmonic vibrations (cm^-1): 68, 78, 128, 140, 163, 216, 234, 246, 277, 316, 345, 398, 426, 450, 498, 683, 719, 784, 786, 834, 835, 882, 894, 949, 957, 966, 988, 1049, 1051, 1078, 1095, 1105, 1134, 1140, 1163, 1192, 1203, 1225, 1270, 1287, 1308, 1336, 1373, 1407, 1423, 1445, 1458, 1474, 1482, 1491, 1508, 1518, 2994, 3028, 3035, 3044, 3084, 3087, 3137, 3144, 3147, 3150, 3163, 3226, 3240, 3555
Zero-point energy: 129.4 kcal/mol
Entropy at 298.15 K (vibrations below 60 cm^-1 counted as 60): 435.1 J/(mol K)
Rotational constants (GHz): 1.911, 0.704, 0.606

CN1CCN=N1, C3H7N3

13
C3H7N3
H 1.7038 -0.0891 -0.5441
H 0.5493 -1.4082 -0.2189
N -1.3460 0.6665 -0.0132
C -0.0057 0.1318 1.8601
H -0.2519 -0.8317 -2.4514
C 0.6513 -0.3508 -0.4941
H 1.0066 0.2725 2.2308
H -0.6793 0.7809 2.4108
H 0.2999 0.8441 -2.2792
H -0.3009 -0.9112 2.0178
N -0.0535 0.4967 0.4608
C -0.1255 -0.0118 -1.7524
N -1.4482 0.4103 -1.2271

Harmonic vibrations (cm^-1): 168, 196, 291, 350, 551, 639, 753, 886, 893, 950, 984, 1029, 1098, 1146, 1182, 1197, 1272, 1291, 1317, 1374, 1451, 1486, 1497, 1513, 1522, 1555, 2986, 3001, 3060, 3108, 3130, 3150, 3159
Zero-point energy: 68.9 kcal/mol
Entropy at 298.15 K (vibrations below 60 cm^-1 counted as 60): 311.8 J/(mol K)
Rotational constants (GHz): 7.806, 3.609, 2.644